Calculated positions (Å), relaxed positions (Å), forces (eV/Å, ±0.009) and work on the way back, half of force times distance (eV), distorted molecules. Atoms in the order of the SMILES, hydrogens last

Cc1ccc(CC(=O)OC(=O)CC(F)(F)F)cc1:

C1: at (-2.974, 0.010, 2.385); relaxed (-2.974, 0.010, 2.385); force (-0.187, 0.098, -0.132); work (0.000)
C2: at (-1.587, 0.246, 1.860); relaxed (-1.587, 0.246, 1.860); force (0.839, -1.509, 1.672); work (0.000)
C3: at (-1.359, 1.120, 0.799); relaxed (-1.359, 1.120, 0.799); force (0.276, -0.258, 0.279); work (0.000)
C4: at (-0.070, 1.368, 0.337); relaxed (-0.070, 1.368, 0.337); force (0.037, 0.032, -0.035); work (0.000)
C5: at (1.026, 0.741, 0.923); relaxed (1.026, 0.741, 0.923); force (-0.411, -0.119, 0.194); work (0.000)
C6: at (2.425, 0.956, 0.406); relaxed (2.425, 0.956, 0.406); force (0.037, -0.004, 0.070); work (0.000)
C7: at (3.005, -0.290, -0.224); relaxed (3.005, -0.290, -0.224); force (-0.006, -0.004, -0.018); work (0.000)
O8: at (4.086, -0.738, -0.024); relaxed (4.086, -0.738, -0.024); force (0.007, 0.000, -0.002); work (0.000)
O9: at (2.117, -1.033, -1.018); relaxed (2.117, -1.033, -1.018); force (-0.002, -0.002, -0.001); work (0.000)
C10: at (1.297, -0.385, -1.888); relaxed (1.297, -0.385, -1.888); force (0.007, -0.003, 0.006); work (0.000)
O11: at (1.531, 0.691, -2.353); relaxed (1.531, 0.691, -2.353); force (-0.006, 0.003, 0.000); work (0.000)
C12: at (0.093, -1.244, -2.165); relaxed (0.093, -1.244, -2.165); force (0.008, 0.009, 0.006); work (0.000)
C13: at (-0.844, -0.659, -3.189); relaxed (-0.844, -0.659, -3.189); force (-0.010, -0.022, -0.007); work (0.000)
F14: at (-1.350, 0.511, -2.799); relaxed (-1.350, 0.511, -2.799); force (-0.001, 0.011, 0.000); work (0.000)
F15: at (-1.875, -1.494, -3.379); relaxed (-1.875, -1.494, -3.379); force (0.011, 0.010, -0.001); work (0.000)
F16: at (-0.253, -0.481, -4.369); relaxed (-0.253, -0.481, -4.369); force (-0.008, -0.004, 0.002); work (0.000)
C17: at (0.803, -0.136, 1.985); relaxed (0.803, -0.136, 1.985); force (-1.465, -1.215, 1.646); work (0.000)
C18: at (-0.501, -0.461, 2.545); relaxed (-0.483, -0.378, 2.445); force (1.684, 7.087, -8.564); work (0.737)
H19: at (-3.206, 0.718, 3.182); relaxed (-3.206, 0.718, 3.182); force (-0.024, 0.006, 0.010); work (0.000)
H20: at (-3.073, -0.993, 2.796); relaxed (-3.073, -0.993, 2.796); force (-0.009, 0.020, -0.013); work (0.000)
H21: at (-3.719, 0.137, 1.602); relaxed (-3.719, 0.137, 1.602); force (-0.047, 0.000, 0.015); work (0.000)
H22: at (-2.198, 1.613, 0.324); relaxed (-2.198, 1.613, 0.324); force (-0.012, -0.050, 0.057); work (0.000)
H23: at (0.081, 2.043, -0.496); relaxed (0.081, 2.043, -0.496); force (-0.007, -0.005, 0.004); work (0.000)
H24: at (2.441, 1.750, -0.339); relaxed (2.441, 1.750, -0.339); force (-0.016, -0.018, 0.015); work (0.000)
H25: at (3.111, 1.226, 1.207); relaxed (3.111, 1.226, 1.207); force (-0.010, -0.011, -0.023); work (0.000)
H26: at (0.416, -2.226, -2.504); relaxed (0.416, -2.226, -2.504); force (0.008, -0.009, -0.006); work (0.000)
H27: at (-0.451, -1.375, -1.230); relaxed (-0.451, -1.375, -1.230); force (-0.006, -0.003, 0.009); work (0.000)
H28: at (1.643, -0.635, 2.454); relaxed (1.643, -0.635, 2.454); force (0.218, 0.061, -0.119); work (0.000)
H29: at (-0.635, -1.063, 3.271); relaxed (-0.635, -1.063, 3.271); force (-0.905, -4.103, 4.937); work (0.000)

Sum of the work: 0.737 eV. Energy above the relaxed shape: 0.684 eV

CN(C)/C=C/C=N/OC(F)(F)F:

C1: at (-1.580, 1.329, -2.006); relaxed (-1.580, 1.329, -2.006); force (0.019, 0.035, 0.023); work (0.000)
N2: at (-1.693, 1.492, -0.575); relaxed (-1.693, 1.492, -0.575); force (-0.098, 0.063, -0.034); work (0.000)
C3: at (-2.125, 2.796, -0.116); relaxed (-2.125, 2.796, -0.116); force (0.002, -0.021, -0.022); work (0.000)
C4: at (-0.850, 0.781, 0.223); relaxed (-0.850, 0.781, 0.223); force (0.064, -0.051, -0.009); work (0.000)
C5: at (0.015, -0.184, -0.167); relaxed (0.015, -0.184, -0.167); force (-0.077, 0.094, 0.098); work (0.000)
C6: at (0.768, -0.905, 0.820); relaxed (0.768, -0.905, 0.820); force (-0.601, 0.546, -1.057); work (0.000)
N7: at (1.588, -1.824, 0.465); relaxed (1.588, -1.824, 0.465); force (-0.832, 0.905, 0.261); work (0.000)
O8: at (2.102, -2.264, 1.683); relaxed (2.190, -2.360, 1.648); force (3.579, -3.832, -0.573); work (0.351)
C9: at (3.074, -3.320, 1.291); relaxed (3.074, -3.320, 1.291); force (-1.075, 1.243, 0.887); work (0.000)
F10: at (3.594, -3.788, 2.415); relaxed (3.594, -3.788, 2.415); force (-0.299, 0.301, -0.192); work (0.000)
F11: at (2.505, -4.326, 0.637); relaxed (2.505, -4.326, 0.637); force (-0.100, 0.600, 0.316); work (0.000)
F12: at (4.060, -2.855, 0.531); relaxed (4.060, -2.855, 0.531); force (-0.586, 0.143, 0.353); work (0.000)
H13: at (-2.393, 1.865, -2.488); relaxed (-2.393, 1.865, -2.488); force (-0.009, 0.005, -0.001); work (0.000)
H14: at (-1.658, 0.276, -2.265); relaxed (-1.658, 0.276, -2.265); force (0.000, -0.019, -0.007); work (0.000)
H15: at (-0.627, 1.714, -2.388); relaxed (-0.627, 1.714, -2.388); force (-0.002, -0.004, -0.001); work (0.000)
H16: at (-2.256, 2.775, 0.963); relaxed (-2.256, 2.775, 0.963); force (0.005, 0.001, -0.005); work (0.000)
H17: at (-1.402, 3.580, -0.365); relaxed (-1.402, 3.580, -0.365); force (0.010, 0.010, 0.009); work (0.000)
H18: at (-3.079, 3.048, -0.574); relaxed (-3.079, 3.048, -0.574); force (-0.005, -0.002, -0.002); work (0.000)
H19: at (-0.931, 1.022, 1.278); relaxed (-0.931, 1.022, 1.278); force (-0.003, -0.003, -0.005); work (0.000)
H20: at (0.162, -0.446, -1.203); relaxed (0.162, -0.446, -1.203); force (0.001, -0.003, -0.019); work (0.000)
H21: at (0.639, -0.667, 1.873); relaxed (0.639, -0.667, 1.873); force (0.008, -0.011, -0.021); work (0.000)

Sum of the work: 0.351 eV. Energy above the relaxed shape: 0.385 eV

CC(=O)N[C@@H]1CCN([N+](=O)[O-])C(=O)C1:

C1: at (-3.391, -0.034, -1.083); relaxed (-3.386, -0.070, -0.950); force (4.630, -2.020, 3.922); work (0.309)
C2: at (-2.190, -0.989, -0.366); relaxed (-2.237, -0.866, -0.385); force (-4.424, 2.842, -1.329); work (0.291)
O3: at (-2.422, -1.903, 0.410); relaxed (-2.400, -1.838, 0.331); force (1.300, 0.967, -1.196); work (0.093)
N4: at (-1.061, -0.324, -0.699); relaxed (-0.990, -0.435, -0.728); force (4.874, -1.516, 0.486); work (0.250)
C5: at (0.187, -1.039, -0.332); relaxed (0.192, -1.192, -0.347); force (-2.234, -7.457, -0.772); work (0.571)
C6: at (0.520, -1.132, 1.028); relaxed (0.494, -1.056, 1.142); force (5.230, 3.704, 2.266); work (0.202)
C7: at (0.695, 0.313, 1.537); relaxed (0.760, 0.386, 1.518); force (4.031, 2.004, 1.394); work (0.191)
N8: at (1.870, 0.774, 0.664); relaxed (1.814, 0.946, 0.650); force (-1.470, 3.374, -0.362); work (0.334)
N9: at (2.277, 2.511, 0.988); relaxed (2.261, 2.238, 1.055); force (-22.470, -10.441, 12.598); work (2.027)
O10: at (1.340, 2.663, 2.001); relaxed (1.578, 2.808, 1.884); force (4.044, 3.366, -2.522); work (0.873)
O11: at (3.153, 2.667, 0.494); relaxed (3.298, 2.617, 0.571); force (18.836, 7.246, -8.922); work (0.841)
C12: at (1.591, 0.839, -0.774); relaxed (1.752, 0.749, -0.750); force (1.133, -9.515, 9.279); work (0.631)
O13: at (1.953, 1.618, -1.481); relaxed (1.999, 1.608, -1.555); force (1.682, 6.768, -6.679); work (0.252)
C14: at (1.409, -0.712, -0.908); relaxed (1.382, -0.667, -1.134); force (-3.636, 6.536, -9.618); work (1.283)
H15: at (-2.961, 0.833, -1.390); relaxed (-3.069, 0.854, -1.429); force (1.194, 2.131, -1.698); work (-0.009)
H16: at (-3.921, -0.587, -1.677); relaxed (-3.911, -0.688, -1.675); force (-2.664, -2.807, -3.992); work (0.124)
H17: at (-3.999, 0.238, -0.331); relaxed (-4.078, 0.158, -0.144); force (-2.143, 0.752, 2.912); work (0.327)
H18: at (-0.825, 0.289, -1.506); relaxed (-0.904, 0.297, -1.411); force (-1.659, -0.839, 0.760); work (0.098)
H19: at (0.163, -2.310, -0.562); relaxed (0.020, -2.242, -0.581); force (-0.992, 3.093, -0.092); work (0.177)
H20: at (1.301, -1.805, 1.477); relaxed (1.361, -1.674, 1.379); force (0.044, 0.755, -1.637); work (0.131)
H21: at (-0.159, -1.347, 1.599); relaxed (-0.353, -1.419, 1.720); force (-8.212, -3.229, 5.486); work (1.245)
H22: at (-0.104, 1.076, 1.426); relaxed (-0.146, 0.985, 1.430); force (0.004, -1.236, -0.049); work (0.056)
H23: at (1.168, 0.548, 2.652); relaxed (1.112, 0.460, 2.542); force (-1.555, -1.423, -2.658); work (0.252)
H24: at (2.117, -1.382, -1.002); relaxed (2.248, -1.298, -0.931); force (4.079, -2.794, 0.995); work (0.185)
H25: at (1.155, -0.688, -2.089); relaxed (1.200, -0.669, -2.206); force (0.379, -0.262, 1.428); work (-0.077)

Sum of the work: 10.656 eV. Energy above the relaxed shape: 11.006 eV

CO/C(CCC(C)=O)=N/CSC:

C1: at (-0.172, 3.273, -0.497); relaxed (-0.232, 3.268, -0.495); force (-0.708, -0.309, 3.140); work (0.025)
O2: at (-0.893, 2.068, -0.509); relaxed (-0.938, 2.029, -0.509); force (-1.070, -2.173, 0.336); work (0.066)
C3: at (-0.616, 1.126, 0.466); relaxed (-0.590, 1.142, 0.445); force (0.801, 1.546, -1.641); work (0.040)
C4: at (-1.311, -0.132, 0.295); relaxed (-1.370, -0.126, 0.277); force (-4.472, 0.675, -0.162); work (0.135)
C5: at (-0.946, -0.854, -0.929); relaxed (-0.883, -0.899, -0.941); force (4.190, -2.219, -0.536); work (0.185)
C6: at (-1.599, -2.183, -1.155); relaxed (-1.650, -2.183, -1.155); force (-3.255, -0.660, 1.512); work (0.083)
C7: at (-1.239, -3.063, -2.267); relaxed (-1.198, -3.042, -2.308); force (2.046, 1.406, -3.021); work (0.119)
O8: at (-2.545, -2.564, -0.451); relaxed (-2.572, -2.505, -0.438); force (1.101, 0.813, -0.075); work (0.009)
N9: at (0.294, 1.385, 1.272); relaxed (0.309, 1.443, 1.291); force (0.912, 1.933, 0.052); work (0.063)
C10: at (0.701, 0.491, 2.263); relaxed (0.674, 0.476, 2.302); force (-1.767, -1.069, 1.187); work (0.055)
S11: at (1.736, -0.823, 1.682); relaxed (1.778, -0.833, 1.709); force (0.449, -0.491, 0.037); work (0.012)
C12: at (3.154, 0.174, 1.249); relaxed (3.178, 0.194, 1.231); force (-1.170, 2.296, 1.167); work (-0.002)
H13: at (0.864, 3.047, -0.660); relaxed (0.834, 3.101, -0.632); force (0.591, 0.422, 0.176); work (0.005)
H14: at (-0.420, 3.773, 0.515); relaxed (-0.384, 3.784, 0.450); force (1.040, -0.441, -1.614); work (0.069)
H15: at (-0.630, 3.795, -1.269); relaxed (-0.641, 3.842, -1.319); force (-0.377, 1.255, -1.406); work (0.067)
H16: at (-2.440, 0.132, 0.213); relaxed (-2.424, 0.123, 0.150); force (1.551, -0.399, 0.126); work (0.010)
H17: at (-1.273, -0.751, 1.162); relaxed (-1.288, -0.754, 1.160); force (0.355, -0.433, 0.494); work (-0.003)
H18: at (0.221, -1.159, -0.786); relaxed (0.176, -1.148, -0.833); force (-2.257, 0.712, -0.514); work (0.067)
H19: at (-0.958, -0.287, -1.843); relaxed (-0.970, -0.292, -1.844); force (-0.165, 0.444, -0.256); work (0.000)
H20: at (-1.253, -2.439, -3.265); relaxed (-1.205, -2.465, -3.232); force (0.072, -1.165, 1.737); work (0.046)
H21: at (-0.193, -3.363, -2.139); relaxed (-0.171, -3.368, -2.139); force (0.032, 0.038, -0.183); work (0.000)
H22: at (-1.808, -3.959, -2.420); relaxed (-1.846, -3.908, -2.404); force (-0.652, -0.073, 0.410); work (0.014)
H23: at (-0.197, 0.025, 2.740); relaxed (-0.179, -0.047, 2.738); force (0.722, -0.083, -0.193); work (0.010)
H24: at (1.168, 1.040, 3.048); relaxed (1.189, 1.003, 3.103); force (0.694, 0.286, 0.520); work (0.016)
H25: at (2.939, 0.896, 0.473); relaxed (2.887, 0.901, 0.458); force (-0.392, 0.120, -0.229); work (0.012)
H26: at (3.543, 0.763, 2.103); relaxed (3.569, 0.730, 2.094); force (-0.312, -0.517, -0.226); work (0.005)
H27: at (3.901, -0.416, 0.891); relaxed (3.946, -0.471, 0.845); force (2.044, -1.911, -0.836); work (0.118)

Sum of the work: 1.228 eV. Energy above the relaxed shape: 1.264 eV